# Conformers (computed, gas phase, atoms numbered as in the SMILES, hydrogens last, ±0.004 eV)

## C#CC/C=C\[C@H]1C[C@H]1c1cccs1

conformer: shape | ΔE (eV)
1: C2-C3-C4-C5 116°; C4-C5-C6-C7 144°; C7-C8-C9-C10 -26° | 0.000
2: C2-C3-C4-C5 70°; C4-C5-C6-C7 162°; C7-C8-C9-C10 132° | 0.018
3: C2-C3-C4-C5 -104°; C4-C5-C6-C7 45°; C7-C8-C9-C10 -10° | 0.024
4: C2-C3-C4-C5 -121°; C4-C5-C6-C7 -171°; C7-C8-C9-C10 -23° | 0.025

## C#CC/C=C\[C@H]1C[C@@H]1c1cccs1

1: C2-C3-C4-C5 -126°; C4-C5-C6-C7 152°; C7-C8-C9-C10 27° | 0.000
2: C2-C3-C4-C5 123°; C4-C5-C6-C7 154°; C7-C8-C9-C10 163° | 0.002
3: C2-C3-C4-C5 107°; C4-C5-C6-C7 -125°; C7-C8-C9-C10 -12° | 0.020
4: C2-C3-C4-C5 -110°; C4-C5-C6-C7 50°; C7-C8-C9-C10 33° | 0.052
5: C2-C3-C4-C5 -106°; C4-C5-C6-C7 -139°; C7-C8-C9-C10 -95° | 0.058

## C(=C/C1CC1)/C1CCC1

1: C1-C2-C3-C4 -146°; C2-C1-C6-C7 132° | 0.000
2: C1-C2-C3-C4 122°; C2-C1-C6-C7 133° | 0.069
3: C1-C2-C3-C4 -121°; C2-C1-C6-C7 122° | 0.119
4: C1-C2-C3-C4 85°; C2-C1-C6-C7 130° | 0.128

## C(=C\C1CC1)/C1CCC1

1: C1-C2-C3-C4 -92°; C2-C1-C6-C7 129° | 0.000
2: C1-C2-C3-C4 22°; C2-C1-C6-C7 9° | 0.021
3: C1-C2-C3-C4 93°; C2-C1-C6-C7 130° | 0.045

## C(=C/C1CC1)/Oc1ccccc1

1: C1-C2-C3-C4 149°; C2-C1-O6-C7 -147°; C1-O6-C7-C8 24° | 0.000
2: C1-C2-C3-C4 -148°; C2-C1-O6-C7 144°; C1-O6-C7-C8 156° | 0.000
3: C1-C2-C3-C4 -35°; C2-C1-O6-C7 149°; C1-O6-C7-C8 -26° | 0.065
4: C1-C2-C3-C4 -119°; C2-C1-O6-C7 149°; C1-O6-C7-C8 157° | 0.077

## C(=C/C1CC1)/c1ccncc1

1: C1-C2-C3-C4 157°; C2-C1-C6-C7 -143° | 0.000
2: C1-C2-C3-C4 -119°; C2-C1-C6-C7 -32° | 0.072
3: C1-C2-C3-C4 -45°; C2-C1-C6-C7 147° | 0.073